Relaxed molecules: calculated positions (Å); atoms in the order of the SMILES, hydrogens last

## C#Cc1cc(CC(=O)O)no1

Bonds of each atom but hydrogen, with their lengths:
C1: C2 1.206, H12 1.061
C2: C1 1.206, C3 1.414
C3: C2 1.414, C4 1.357, O11 1.352
C4: C3 1.357, C5 1.418, H13 1.073
C5: C4 1.418, C6 1.490, N10 1.310
C6: C5 1.490, C7 1.507, H14 1.088, H15 1.092
C7: C6 1.507, O8 1.201, O9 1.345
O8: C7 1.201
O9: C7 1.345, H16 0.966
N10: C5 1.310, O11 1.384
O11: C3 1.352, N10 1.384

Angles: C1–C2–C3 179°, C2–C3–C4 132°, C2–C3–O11 117°, C4–C3–O11 110°, C3–C4–C5 103°, C4–C5–C6 130°, C4–C5–N10 112°, C6–C5–N10 119°, C5–C6–C7 114°, C6–C7–O8 126°, C6–C7–O9 111°, O8–C7–O9 123°, C5–N10–O11 106°, C3–O11–N10 108°

atom,x (Å),y (Å),z (Å)
C1,-0.596,3.463,2.666
C2,-0.296,2.671,1.808
C3,0.042,1.735,0.803
C4,-0.504,0.549,0.434
C5,0.321,0.125,-0.639
C6,0.217,-1.090,-1.495
C7,0.066,-2.368,-0.711
O8,-0.189,-2.457,0.459
O9,0.224,-3.437,-1.512
N10,1.277,0.986,-0.883
O11,1.112,2.016,0.026
H12,-0.857,4.162,3.421
H13,-1.341,0.042,0.875
H14,1.090,-1.162,-2.140
H15,-0.653,-1.020,-2.152
H16,0.088,-4.217,-0.959

## C=C[C@@H](C[C@H](C=C)C(=O)OC)SC

Bonds of each atom but hydrogen, with their lengths:
C1: C2 1.333, H14 1.082, H15 1.081
C2: C1 1.333, C3 1.493, H16 1.086
C3: C2 1.493, C4 1.526, S12 1.822, H17 1.091
C4: C3 1.526, C5 1.541, H18 1.093, H19 1.092
C5: C4 1.541, C6 1.497, C8 1.513, H20 1.091
C6: C5 1.497, C7 1.332, H21 1.083
C7: C6 1.332, H22 1.080, H23 1.082
C8: C5 1.513, O9 1.204, O10 1.342
O9: C8 1.204
O10: C8 1.342, C11 1.434
C11: O10 1.434, H24 1.087, H25 1.085, H26 1.083
S12: C3 1.822, C13 1.800
C13: S12 1.800, H27 1.088, H28 1.087, H29 1.087

Angles: C1–C2–C3 124°, C2–C3–C4 112°, C2–C3–S12 110°, C4–C3–S12 107°, C3–C4–C5 112°, C4–C5–C6 112°, C4–C5–C8 107°, C6–C5–C8 110°, C5–C6–C7 124°, C5–C8–O9 125°, C5–C8–O10 111°, O9–C8–O10 124°, C8–O10–C11 114°, C3–S12–C13 100°

atom,x (Å),y (Å),z (Å)
C1,2.705,0.463,-0.996
C2,1.999,0.183,0.100
C3,0.839,0.991,0.579
C4,-0.391,0.130,0.851
C5,-0.932,-0.539,-0.427
C6,-1.445,0.471,-1.406
C7,-0.889,0.694,-2.596
C8,-2.045,-1.472,-0.004
O9,-3.193,-1.149,0.162
O10,-1.584,-2.712,0.219
C11,-2.575,-3.633,0.693
S12,1.255,1.827,2.143
C13,2.530,2.951,1.552
H14,2.450,1.307,-1.623
H15,3.549,-0.144,-1.291
H16,2.269,-0.666,0.721
H17,0.595,1.761,-0.155
H18,-0.131,-0.643,1.579
H19,-1.178,0.745,1.292
H20,-0.138,-1.133,-0.882
H21,-2.314,1.036,-1.092
H22,-1.286,1.439,-3.269
H23,-0.024,0.132,-2.924
H24,-3.368,-3.742,-0.043
H25,-3.004,-3.279,1.625
H26,-2.054,-4.571,0.839
H27,2.124,3.637,0.812
H28,3.366,2.400,1.128
H29,2.872,3.517,2.415